One bond to hydrogen stretched or pressed, computed positions (Å) and forces (eV/Å, ±0.009). Atoms in the order of the SMILES, hydrogens last

molecule,bond,relaxed length (Å),length (Å),"force on H, away from its neighbour (eV/Å)",energy above the relaxed shape (eV)
CC(=O)C/C=N/OC(=O)COC(C)=O,C5–H20,1.084,0.998,3.804,0.151

**CC(=O)C/C=N/OC(=O)COC(C)=O**

C1: at (1.395, -2.213, 4.571); force (-0.026, 0.012, -0.017)
C2: at (1.796, -1.718, 3.208); force (-0.016, 0.002, 0.019)
O3: at (2.880, -1.231, 2.982); force (0.020, 0.002, -0.012)
C4: at (0.756, -1.868, 2.110); force (-0.043, 0.012, -0.022)
C5: at (1.253, -1.369, 0.798); force (-3.078, 1.246, 1.431)
N6: at (0.568, -0.490, 0.186); force (-0.151, 0.087, 0.015)
O7: at (1.208, -0.170, -1.036); force (0.028, -0.029, 0.005)
C8: at (0.525, 0.761, -1.762); force (-0.003, 0.006, 0.025)
O9: at (0.980, 1.116, -2.806); force (0.008, 0.003, -0.021)
C10: at (-0.767, 1.284, -1.163); force (0.009, 0.001, -0.002)
O11: at (-1.320, 2.253, -2.032); force (-0.008, 0.002, 0.003)
C12: at (-1.927, 1.740, -3.130); force (0.008, 0.022, 0.035)
C13: at (-2.340, 2.830, -4.065); force (0.035, 0.022, -0.024)
O14: at (-2.092, 0.562, -3.294); force (-0.007, -0.046, -0.015)
H15: at (0.481, -1.715, 4.897); force (0.018, -0.009, -0.007)
H16: at (2.194, -2.024, 5.280); force (0.009, -0.003, 0.009)
H17: at (1.182, -3.281, 4.527); force (0.000, 0.001, 0.007)
H18: at (0.494, -2.927, 2.035); force (-0.002, 0.004, 0.003)
H19: at (-0.153, -1.339, 2.393); force (-0.017, -0.001, 0.012)
H20: at (2.107, -1.717, 0.417); force (3.256, -1.330, -1.448)
H21: at (-1.454, 0.461, -0.994); force (-0.008, 0.000, 0.005)
H22: at (-0.566, 1.783, -0.220); force (-0.001, -0.002, -0.006)
H23: at (-2.885, 3.602, -3.528); force (-0.007, 0.010, 0.012)
H24: at (-1.443, 3.283, -4.483); force (-0.011, -0.004, 0.004)
H25: at (-2.947, 2.414, -4.860); force (-0.015, -0.010, -0.010)